Calculated positions (Å), a relaxed molecule. Atoms in no particular order

atom x y z
H1 0.027 1.338 2.743
H2 2.688 -0.446 -1.072
H3 -1.161 2.047 -0.707
C4 -0.822 -0.230 0.862
H5 -2.629 1.083 -0.448
O6 0.438 -2.379 -0.086
C7 0.816 -1.299 -0.477
O8 2.583 -2.309 -1.779
H9 1.131 -3.483 -1.722
N10 -1.311 1.049 1.169
H11 -0.881 2.771 2.254
O12 1.628 -3.139 -2.480
C13 -1.905 1.737 0.035
C14 -0.365 1.886 1.888
H15 1.515 -0.649 -2.390
H16 0.475 2.207 1.262
H17 -2.428 2.623 0.392
O18 0.305 -0.136 -0.093
C19 1.928 -1.105 -1.489
H20 -1.587 -0.838 0.386
H21 -0.442 -0.729 1.749

Bonds of each atom but hydrogen, with their lengths:
C4: N10 1.403, O18 1.480, H20 1.087, H21 1.086
O6: C7 1.209
C7: O6 1.209, O18 1.327, C19 1.516
O8: O12 1.446, C19 1.401
N10: C4 1.403, C13 1.453, C14 1.453
O12: O8 1.446, H9 0.969
C13: H3 1.096, H5 1.089, N10 1.453, H17 1.089
C14: H1 1.089, N10 1.453, H11 1.088, H16 1.096
O18: C4 1.480, C7 1.327
C19: H2 1.089, C7 1.516, O8 1.401, H15 1.091

Double bond: O6=C7

SMILES: CN(C)COC(=O)COO

Atoms in the order of the SMILES: C14, N10, C13, C4, O18, C7, O6, C19, O8, O12